Conformers (calculated, isolated molecules, atoms numbered as in the SMILES, hydrogens last, ±0.1 kcal/mol)

COC[C@H]1C=C[C@@H](CC(C)=O)C=C1

| conformer | shape | ΔE (kcal/mol) |
| --- | --- | --- |
| 1 | C1-O2-C3-C4 -178°; O2-C3-C4-C5 64°; C6-C7-C8-C9 -169°; C7-C8-C9-C10 -168° | 0.00 |
| 2 | C1-O2-C3-C4 -177°; O2-C3-C4-C5 64°; C6-C7-C8-C9 -67°; C7-C8-C9-C10 166° | 0.10 |
| 3 | C1-O2-C3-C4 179°; O2-C3-C4-C5 -62°; C6-C7-C8-C9 -67°; C7-C8-C9-C10 169° | 0.40 |
| 4 | C1-O2-C3-C4 77°; O2-C3-C4-C5 59°; C6-C7-C8-C9 -169°; C7-C8-C9-C10 -169° | 1.16 |
| 5 | C1-O2-C3-C4 -178°; O2-C3-C4-C5 -62°; C6-C7-C8-C9 76°; C7-C8-C9-C10 -69° | 1.42 |

COC[C@H]1C=C[C@H](CC(C)=O)C=C1

| conformer | shape | ΔE (kcal/mol) |
| --- | --- | --- |
| 1 | C1-O2-C3-C4 178°; O2-C3-C4-C5 171°; C6-C7-C8-C9 67°; C7-C8-C9-C10 -169° | 0.00 |
| 2 | C1-O2-C3-C4 176°; O2-C3-C4-C5 171°; C6-C7-C8-C9 169°; C7-C8-C9-C10 166° | 0.10 |
| 3 | C1-O2-C3-C4 -78°; O2-C3-C4-C5 176°; C6-C7-C8-C9 167°; C7-C8-C9-C10 166° | 1.39 |
| 4 | C1-O2-C3-C4 -179°; O2-C3-C4-C5 -63°; C6-C7-C8-C9 170°; C7-C8-C9-C10 166° | 1.42 |
| 5 | C1-O2-C3-C4 177°; O2-C3-C4-C5 172°; C6-C7-C8-C9 -48°; C7-C8-C9-C10 -65° | 1.66 |

COCC[C@@H](N)c1ccccc1

| conformer | shape | ΔE (kcal/mol) |
| --- | --- | --- |
| 1 | C1-O2-C3-C4 177°; O2-C3-C4-C5 -59°; C3-C4-C5-N6 -179°; C4-C5-N6-H21 -59°; C4-C5-C7-C8 100° | 0.00 |
| 2 | C1-O2-C3-C4 -179°; O2-C3-C4-C5 -62°; C3-C4-C5-N6 78°; C4-C5-N6-H21 -173°; C4-C5-C7-C8 93°; hydrogen bond N6-H···O2 2.14 Å | 0.61 |
| 3 | C1-O2-C3-C4 176°; O2-C3-C4-C5 -57°; C3-C4-C5-N6 180°; C4-C5-N6-H21 63°; C4-C5-C7-C8 108° | 0.82 |
| 4 | C1-O2-C3-C4 -71°; O2-C3-C4-C5 -62°; C3-C4-C5-N6 71°; C4-C5-N6-H21 -60°; C4-C5-C7-C8 98°; hydrogen bond N6-H···O2 2.18 Å | 1.01 |
| 5 | C1-O2-C3-C4 -70°; O2-C3-C4-C5 -55°; C3-C4-C5-N6 178°; C4-C5-N6-H21 -61°; C4-C5-C7-C8 97° | 1.58 |

CN(CSc1ncnn1C#N)C(C)(C)C

| conformer | shape | ΔE (kcal/mol) |
| --- | --- | --- |
| 1 | C1-N2-C3-S4 70°; N2-C3-S4-C5 -96°; C3-S4-C5-N6 -14°; C1-N2-C12-C13 -47° | 0.00 |
| 2 | C1-N2-C3-S4 70°; N2-C3-S4-C5 -172°; C3-S4-C5-N6 -2°; C1-N2-C12-C13 -50° | 0.83 |
| 3 | C1-N2-C3-S4 83°; N2-C3-S4-C5 61°; C3-S4-C5-N6 94°; C1-N2-C12-C13 -46° | 1.19 |

O=C(O)[C@@H]1CCN=N1

| conformer | shape | ΔE (kcal/mol) |
| --- | --- | --- |
| 1 | O1-C2-O3-H9 2°; O1-C2-C4-C5 22° | 0.00 |
| 2 | O1-C2-O3-H9 3°; O1-C2-C4-C5 22° | 0.12 |
| 3 | O1-C2-O3-H9 174°; O1-C2-C4-C5 -38°; hydrogen bond O3-H···N8 2.05 Å | 0.60 |

14
O=C(O)[C@@H]1CCN=N1 conformer 1, 0.00 kcal/mol
O -0.658 -1.636 -1.061
C 0.139 -0.778 -1.336
O 0.670 -0.621 -2.557
C 0.625 0.277 -0.369
C 0.463 -0.123 1.088
C -0.859 0.547 1.453
N -1.078 1.573 0.407
N -0.312 1.451 -0.554
H 0.260 -1.285 -3.126
H 1.618 0.607 -0.659
H 0.425 -1.200 1.210
H 1.282 0.278 1.681
H -1.709 -0.132 1.403
H -0.867 1.040 2.421

14
O=C(O)[C@@H]1CCN=N1 conformer 2, 0.12 kcal/mol
O 0.466 1.170 -1.975
C -0.392 0.409 -1.616
O -1.346 -0.071 -2.429
C -0.522 -0.152 -0.220
C 0.167 0.658 0.863
C 0.833 -0.438 1.689
N 0.880 -1.621 0.799
N 0.174 -1.491 -0.206
H -1.161 0.280 -3.309
H -1.573 -0.365 -0.023
H -0.532 1.255 1.440
H 0.906 1.314 0.409
H 1.845 -0.212 2.015
H 0.255 -0.736 2.564

14
O=C(O)[C@@H]1CCN=N1 conformer 3, 0.60 kcal/mol
O 2.603 0.243 0.414
C 1.708 0.707 -0.233
O 1.924 1.415 -1.350
C 0.251 0.568 0.167
C -0.145 -0.764 0.784
C -1.532 -0.959 0.180
N -1.558 -0.097 -1.030
N -0.626 0.716 -1.029
H 1.066 1.607 -1.758
H 0.020 1.419 0.815
H -0.151 -0.735 1.868
H 0.545 -1.543 0.465
H -1.767 -1.977 -0.118
H -2.337 -0.601 0.824

O=[N+]([O-])/C=C\C=C/OC(F)(F)F

| conformer | shape | ΔE (kcal/mol) |
| --- | --- | --- |
| 1 | O1-N2-C4-C5 180°; C4-C5-C6-C7 -180°; C6-C7-O8-C9 180°; C7-O8-C9-F10 -180° | 0.00 |
| 2 | O1-N2-C4-C5 30°; C4-C5-C6-C7 43°; C6-C7-O8-C9 -174°; C7-O8-C9-F10 179° | 5.22 |
| 3 | O1-N2-C4-C5 -177°; C4-C5-C6-C7 174°; C6-C7-O8-C9 -13°; C7-O8-C9-F10 74° | 6.21 |

16
O=[N+]([O-])/C=C\C=C/OC(F)(F)F conformer 1, 0.00 kcal/mol
O -4.389 -0.691 -0.741
N -3.280 -0.175 -0.681
O -3.018 0.960 -1.059
C -2.236 -1.005 -0.116
C -0.955 -0.646 0.038
C -0.299 0.599 -0.295
C 1.005 0.790 -0.074
O 1.775 -0.207 0.484
C 3.084 0.089 0.661
F 3.664 -0.962 1.197
F 3.686 0.379 -0.489
F 3.250 1.135 1.468
H -2.620 -1.968 0.172
H -0.329 -1.411 0.479
H -0.858 1.406 -0.733
H 1.520 1.709 -0.312

16
O=[N+]([O-])/C=C\C=C/OC(F)(F)F conformer 2, 5.22 kcal/mol
O 1.942 -0.495 -0.351
N 1.422 -1.484 0.139
O 1.424 -2.604 -0.358
C 0.766 -1.378 1.431
C 0.170 -0.282 1.902
C -0.061 1.017 1.279
C -0.480 1.235 0.035
O -0.710 0.184 -0.819
C -1.016 0.517 -2.096
F -1.188 -0.596 -2.771
F -0.054 1.233 -2.667
F -2.136 1.241 -2.161
H 0.803 -2.311 1.967
H -0.215 -0.386 2.910
H 0.019 1.888 1.914
H -0.685 2.220 -0.353

16
O=[N+]([O-])/C=C\C=C/OC(F)(F)F conformer 3, 6.21 kcal/mol
O -0.228 0.775 -4.068
N -0.604 0.617 -2.912
O -1.775 0.513 -2.569
C 0.452 0.557 -1.921
C 0.298 0.338 -0.607
C -0.929 0.150 0.135
C -1.124 -0.183 1.419
O -0.275 -0.494 2.457
C 1.036 -0.770 2.304
F 1.756 0.325 2.049
F 1.463 -1.282 3.438
F 1.264 -1.642 1.327
H 1.414 0.702 -2.380
H 1.234 0.330 -0.073
H -1.850 0.303 -0.403
H -2.130 -0.239 1.803